Conformers (calculated, gas phase, atoms numbered as in the SMILES, hydrogens last, ±0.004 eV)

CO/C(CC(F)(F)F)=N\Cc1cccs1

conformer: shape | energy above the lowest (eV)
1: C1-O2-C3-C4 -28°; O2-C3-C4-C5 -78°; C3-C4-C5-F6 -179°; C3-N9-C10-C11 -84°; N9-C10-C11-C12 -102° | 0.000
2: C1-O2-C3-C4 -26°; O2-C3-C4-C5 -79°; C3-C4-C5-F6 -180°; C3-N9-C10-C11 -80°; N9-C10-C11-C12 113° | 0.028
3: C1-O2-C3-C4 -17°; O2-C3-C4-C5 -85°; C3-C4-C5-F6 -62°; C3-N9-C10-C11 83°; N9-C10-C11-C12 18° | 0.044

CO/C(CC(F)F)=N\CC(C)C

1: C1-O2-C3-C4 -2°; O2-C3-C4-C5 -100°; C3-C4-C5-F6 -178°; C3-N8-C9-C10 175°; N8-C9-C10-C11 -63° | 0.000
2: C1-O2-C3-C4 -2°; O2-C3-C4-C5 -100°; C3-C4-C5-F6 -177°; C3-N8-C9-C10 178°; N8-C9-C10-C11 62° | 0.010
3: C1-O2-C3-C4 -2°; O2-C3-C4-C5 168°; C3-C4-C5-F6 -74°; C3-N8-C9-C10 -85°; N8-C9-C10-C11 -59° | 0.013
4: C1-O2-C3-C4 -5°; O2-C3-C4-C5 -98°; C3-C4-C5-F6 -178°; C3-N8-C9-C10 86°; N8-C9-C10-C11 -177° | 0.023
5: C1-O2-C3-C4 3°; O2-C3-C4-C5 -102°; C3-C4-C5-F6 -178°; C3-N8-C9-C10 -88°; N8-C9-C10-C11 -60° | 0.028

CO/C(CC(F)F)=N\CC(F)(F)F

1: C1-O2-C3-C4 -2°; O2-C3-C4-C5 -99°; C3-C4-C5-F6 -179°; C3-N8-C9-C10 179°; N8-C9-C10-F11 180° | 0.000
2: C1-O2-C3-C4 4°; O2-C3-C4-C5 -169°; C3-C4-C5-F6 74°; C3-N8-C9-C10 -102°; N8-C9-C10-F11 61° | 0.037
3: C1-O2-C3-C4 -2°; O2-C3-C4-C5 -99°; C3-C4-C5-F6 -178°; C3-N8-C9-C10 103°; N8-C9-C10-F11 -180° | 0.043
4: C1-O2-C3-C4 -7°; O2-C3-C4-C5 -97°; C3-C4-C5-F6 63°; C3-N8-C9-C10 -99°; N8-C9-C10-F11 -60° | 0.044
5: C1-O2-C3-C4 -18°; O2-C3-C4-C5 -83°; C3-C4-C5-F6 62°; C3-N8-C9-C10 -176°; N8-C9-C10-F11 60° | 0.104

CO/C(CC(F)F)=N\CC1CC1

1: C1-O2-C3-C4 -5°; O2-C3-C4-C5 -98°; C3-C4-C5-F6 -178°; C3-N8-C9-C10 102°; N8-C9-C10-C11 -86° | 0.000
2: C1-O2-C3-C4 -6°; O2-C3-C4-C5 106°; C3-C4-C5-F6 178°; C3-N8-C9-C10 -158°; N8-C9-C10-C11 86° | 0.005
3: C1-O2-C3-C4 -1°; O2-C3-C4-C5 -100°; C3-C4-C5-F6 -178°; C3-N8-C9-C10 -99°; N8-C9-C10-C11 158° | 0.007
4: C1-O2-C3-C4 -1°; O2-C3-C4-C5 -101°; C3-C4-C5-F6 -178°; C3-N8-C9-C10 -180°; N8-C9-C10-C11 154° | 0.007
5: C1-O2-C3-C4 6°; O2-C3-C4-C5 -105°; C3-C4-C5-F6 -178°; C3-N8-C9-C10 -83°; N8-C9-C10-C11 -79° | 0.015